(BeS)5 clusters (from a machine-learned potential, ±0.05 eV), calculated

| isomer | shape | neighbours per atom | relative energy (eV) |
| --- | --- | --- | --- |
| A | compact | 2.8 | 0.0 |
| B | compact | 3.0 | 0.4 |
| C | compact | 2.6 | 0.7 |
| D | flattened | 2.0 | 0.9 |
| E | compact | 2.4 | 0.9 |
| F | flat | 2.0 | 1.0 |
| G | long | 2.4 | 1.1 |
| H | flattened | 2.2 | 1.2 |

Isomer A (Å):
Be (-0.69, -0.19, 0.94); Be (0.89, -1.91, -0.63); S (-1.10, 0.83, -0.82); S (0.34, -1.56, -2.55); Be (-1.13, -1.15, -1.24); Be (1.60, 0.21, 1.35); S (0.23, 0.57, 2.52); S (2.31, -0.42, -0.33); S (-0.79, -2.20, 0.46); Be (0.68, 0.14, -1.50)

Neighbours:
Be: 4 with 3 S, 1 with 2 S
S: 4 with 3 Be, 1 with 2 Be

Isomer B (Å):
atom,x,y,z
Be,-0.153,0.035,0.776
Be,1.761,-1.794,-1.210
S,-0.676,0.778,-1.009
S,0.823,-1.378,-2.925
Be,-0.413,-1.180,-1.367
Be,1.910,-0.527,0.922
S,0.999,0.541,2.216
S,2.962,-0.248,-0.755
S,0.376,-2.145,0.262
Be,1.203,0.268,-1.746

Neighbours:
Be: 5 with 3 S
S: 3 with 3 Be, 1 with 2 Be, 1 with 4 Be

Isomer C (Å):
10
Be5S5
Be     -1.508      1.289      1.155
S       1.615      1.502     -1.510
Be      1.157      0.625      0.151
S       0.234      1.585      1.846
Be     -0.354     -0.389      1.661
S      -2.306     -0.423      0.975
Be     -0.917     -1.061     -0.546
S      -1.145     -0.825     -2.452
Be      0.346      0.311     -2.239
S       0.840     -1.391      0.494

Neighbours:
Be: 3 with 3 S, 2 with 2 S
S: 3 with 3 Be, 2 with 2 Be


(KF)6 clusters (±0.05 eV)

isomer: A, B, C, D, E, F
shape: compact, compact, compact, compact, long, compact
neighbours per atom: 3.3, 3.0, 3.0, 3.5, 3.2, 3.2
relative energy (eV): 0.0, 0.2, 0.3, 0.9, 0.9, 1.0

Isomer A (Å):
12
K6F6
F       0.099      0.720      2.884
F       1.660     -0.039     -0.151
K       1.818     -2.057     -1.607
F      -1.830     -0.658      0.316
K       0.306     -1.416      1.603
K      -1.657     -2.674     -1.142
K      -1.985      1.361      1.773
K      -0.478      0.718     -1.437
F      -0.268     -1.418     -2.717
F       0.428     -3.306     -0.026
K       1.490      1.974      1.308
F      -0.594      2.609      0.192

Neighbours:
F: 4 with 3 K, 2 with 4 K
K: 4 with 3 F, 2 with 4 F

Isomer B (Å):
K -2.144 1.937 -1.190
F -3.240 0.174 -2.566
K -2.213 -0.754 2.137
F 0.005 0.953 -1.836
K -1.168 -3.431 0.023
F -0.064 -1.673 1.400
K -4.455 -0.725 -0.636
F -3.276 0.970 0.757
K 1.152 -0.773 -0.528
F -0.037 -2.460 -1.923
K -1.088 -0.733 -3.308
F -3.313 -2.447 0.680

Neighbours:
F: 6 with 3 K
K: 6 with 3 F

Isomer C (Å):
K (-1.32, 3.02, 7.94); F (-2.05, 1.47, 9.74); K (-2.09, -0.46, 8.23); F (0.17, -1.41, 8.29); K (0.12, 1.62, 10.89); F (0.89, 3.07, 9.00); F (3.11, 0.21, 7.57); K (0.94, 0.06, 6.42); F (-1.30, 1.08, 6.45); K (2.37, -1.34, 9.36); F (2.35, 0.59, 10.86); K (3.15, 2.13, 9.09)

Neighbours:
F: 6 with 3 K
K: 6 with 3 F